Bond dissociation enthalpies of C=NC(=O)C[SiH3] (calculated, isolated molecules, 298.15 K, ±0.4 kcal/mol)

{"bond": "C-C", "radicals_formed": "C=N[C]=O + [CH2][SiH3]", "bond_dissociation_enthalpy_kcal_per_mol": 69.3}
{"bond": "C-N", "radicals_formed": "C=[N] + O=[C]C[SiH3]", "bond_dissociation_enthalpy_kcal_per_mol": 73.5}
{"bond": "C-Si", "radicals_formed": "[CH2]C(=O)N=C + [SiH3]", "bond_dissociation_enthalpy_kcal_per_mol": 82.5}
{"bond": "Si-H", "radicals_formed": "C=NC(=O)C[SiH2] + [H]", "bond_dissociation_enthalpy_kcal_per_mol": 93.0}
{"bond": "C-H", "radicals_formed": "C=NC(=O)[CH][SiH3] + [H]", "bond_dissociation_enthalpy_kcal_per_mol": 95.1}
{"bond": "C-H", "radicals_formed": "[CH]=NC(=O)C[SiH3] + [H]", "bond_dissociation_enthalpy_kcal_per_mol": 98.3}